Heats of reaction, computed (gas phase, 298.15 K, machine-learned potential, ±0.6 kcal/mol)

reaction,reaction enthalpy (kcal/mol)
c1occ2c1CCC2 + ClCl -> ClC1CCc2cocc21 + Cl,-30.2
CC(=O)CC=C=CCN + Cl -> CC(=O)CC=C(Cl)CCN,-28.2
CC(=O)NCS(C)=O + C -> CC + CS(=O)CNC=O,9.4